Molecules relaxed and distorted, computed positions (Å). Atoms in the order of the SMILES, hydrogens last

C#CCSSCCC

Relaxed:
18
positions
C 1.776 -1.887 -1.389
C 1.746 -0.769 -1.837
C 1.712 0.583 -2.375
S 0.977 1.813 -1.244
S -0.998 1.359 -1.302
C -1.204 0.145 0.034
C -0.925 0.696 1.419
C -1.080 -0.383 2.483
H 1.806 -2.872 -0.995
H 2.726 0.943 -2.559
H 1.161 0.614 -3.311
H -2.249 -0.162 -0.062
H -0.578 -0.718 -0.186
H -1.600 1.530 1.617
H 0.090 1.094 1.441
H -0.394 -1.209 2.299
H -2.093 -0.786 2.490
H -0.871 0.012 3.476

0.218 eV higher:
18
positions
C 1.766 -1.906 -1.408
C 1.740 -0.776 -1.862
C 1.709 0.579 -2.370
S 1.014 1.798 -1.279
S -1.005 1.340 -1.327
C -1.177 0.153 -0.002
C -0.938 0.676 1.422
C -1.058 -0.372 2.464
H 1.807 -2.875 -1.042
H 2.732 0.949 -2.556
H 1.162 0.636 -3.305
H -2.251 -0.165 -0.079
H -0.626 -0.706 -0.192
H -1.602 1.513 1.640
H 0.107 1.066 1.446
H -0.420 -1.238 2.317
H -2.053 -0.792 2.513
H -0.878 0.031 3.474

COC[C@H](C(=O)O)C(F)(F)F

4.911 eV higher:
18
positions
C 2.441 -0.736 -1.306
O 1.174 -0.835 -0.808
C 0.810 0.078 0.220
C -0.861 -0.273 0.446
C -1.590 0.247 -0.569
O -1.251 1.332 -1.261
O -2.450 -0.625 -0.900
C -1.109 0.561 1.824
F -0.627 -0.159 2.820
F -0.655 1.622 1.760
F -2.601 0.533 2.002
H 2.615 -1.355 -2.046
H 3.162 -0.897 -0.470
H 2.570 0.402 -1.476
H 0.927 1.047 -0.034
H 1.397 -0.288 1.259
H -0.900 -1.174 0.730
H -3.048 -0.099 -1.710

Relaxed:
18
positions
C 2.431 -0.648 -1.245
O 1.096 -0.841 -0.824
C 0.767 0.009 0.246
C -0.717 -0.180 0.498
C -1.511 0.356 -0.679
O -1.281 1.393 -1.238
O -2.509 -0.472 -1.019
C -1.148 0.513 1.775
F -0.587 -0.076 2.839
F -0.793 1.798 1.799
F -2.471 0.457 1.939
H 2.613 -1.338 -2.063
H 3.132 -0.857 -0.432
H 2.584 0.377 -1.592
H 0.963 1.054 -0.012
H 1.340 -0.250 1.142
H -0.940 -1.237 0.625
H -2.972 -0.059 -1.759

NC=C=Cc1ccc(Cl)cc1

2.575 eV higher:
19
positions
N -2.087 2.774 1.778
C -0.842 2.035 2.062
C -0.591 0.947 1.748
C -0.288 -0.343 1.348
C 0.185 -0.676 0.045
C 0.436 0.218 -0.889
C 0.870 -0.055 -2.149
C 1.246 -1.481 -2.451
Cl 1.946 -1.913 -3.930
C 1.107 -2.402 -1.449
C 0.553 -2.048 -0.222
H -2.770 2.089 1.424
H -2.375 3.481 2.579
H -0.016 2.756 2.610
H -0.381 -1.257 2.117
H 0.176 1.274 -0.780
H 1.198 0.675 -2.863
H 1.339 -3.370 -1.614
H 0.393 -2.822 0.588

Relaxed:
19
positions
N -2.090 2.783 1.814
C -0.883 2.116 2.087
C -0.601 0.875 1.770
C -0.283 -0.342 1.391
C 0.251 -0.700 0.067
C 0.453 0.260 -0.930
C 0.964 -0.097 -2.167
C 1.278 -1.430 -2.416
Cl 1.922 -1.878 -3.960
C 1.084 -2.402 -1.447
C 0.571 -2.029 -0.211
H -2.840 2.154 1.573
H -2.374 3.399 2.560
H -0.121 2.733 2.548
H -0.413 -1.166 2.088
H 0.207 1.293 -0.725
H 1.123 0.643 -2.937
H 1.334 -3.432 -1.659
H 0.419 -2.783 0.551

C[C@H](O)COc1ccccc1

9.978 eV higher:
23
positions
C -3.582 0.422 0.391
C -2.251 1.026 0.592
O -2.053 2.513 0.161
C -1.204 0.089 0.302
O 0.015 0.490 0.577
C 1.016 0.086 -0.069
C 1.097 -1.370 -0.885
C 2.103 -1.807 -1.165
C 3.458 -1.264 -0.625
C 3.566 -0.140 0.131
C 2.407 0.443 0.700
H -4.366 1.292 0.643
H -3.715 0.548 -0.889
H -3.939 -0.444 0.525
H -2.187 1.022 1.745
H -1.039 2.572 0.474
H -1.282 0.148 -0.973
H -1.396 -1.093 0.283
H 0.162 -1.652 -0.985
H 2.413 -2.565 -1.831
H 4.547 -1.683 -0.975
H 4.369 0.284 0.615
H 2.378 1.503 1.285

Relaxed:
23
positions
C -3.693 0.590 0.244
C -2.303 0.990 0.679
O -2.074 2.311 0.219
C -1.260 0.054 0.114
O -0.003 0.533 0.566
C 1.116 -0.103 0.115
C 1.098 -1.209 -0.728
C 2.306 -1.782 -1.127
C 3.517 -1.266 -0.693
C 3.521 -0.159 0.154
C 2.331 0.422 0.559
H -4.420 1.294 0.640
H -3.764 0.603 -0.843
H -3.940 -0.407 0.603
H -2.231 0.960 1.772
H -1.151 2.513 0.393
H -1.300 0.077 -0.979
H -1.426 -0.968 0.465
H 0.168 -1.630 -1.077
H 2.287 -2.641 -1.783
H 4.447 -1.718 -1.007
H 4.458 0.255 0.500
H 2.318 1.280 1.215